## Bond strengths of c1cc(CC23CCCC2CSCC3)ncn1 (calculated, isolated molecules, 298.15 K, machine-learned potential, ±3 kJ/mol)

bond: radicals formed | bond dissociation enthalpy (kJ/mol)
C-H: [c]1cncnc1CC12CCCC1CSCC2 + hydrogen atom ([H]) | 475.6
C-H: [c]1nccc(CC23CCCC2CSCC3)n1 + hydrogen atom ([H]) | 453.9
C-H: [c]1cc(CC23CCCC2CSCC3)ncn1 + hydrogen atom ([H]) | 446.5
C-C: [c]1ccncn1 + [CH2]C12CCCC1CSCC2 | 415.8
C-H: [CH]1CSCC2CCCC12Cc1ccncn1 + hydrogen atom ([H]) | 409.7
C-H: [CH]1CCC2(Cc3ccncn3)CCSCC12 + hydrogen atom ([H]) | 408.5
C-H: [CH]1CCC2CSCCC12Cc1ccncn1 + hydrogen atom ([H]) | 408.2
C-H: [CH]1CC2CSCCC2(Cc2ccncn2)C1 + hydrogen atom ([H]) | 402.7
C-H: c1cc(CC23CCC[C]2CSCC3)ncn1 + hydrogen atom ([H]) | 392.9
C-H: [CH]1CC2(Cc3ccncn3)CCCC2CS1 + hydrogen atom ([H]) | 389.8
C-H: [CH]1SCCC2(Cc3ccncn3)CCCC12 + hydrogen atom ([H]) | 384.7
C-H: [CH](c1ccncn1)C12CCCC1CSCC2 + hydrogen atom ([H]) | 383.8
C-C: [CH2]c1ccncn1 + C1C[C]2CCSCC2C1 | 314.0